**Proton affinities, calculated (isolated molecules, 298.15 K, from a machine-learned potential, ±0.4 kcal/mol)**

ON=CNc1cocn1:

{"ion_formed": "O[NH+]=CNc1cocn1", "atom": "N", "proton_affinity_kcal_per_mol": 218.0}
{"ion_formed": "ON=CNc1coc[nH+]1", "atom": "N", "proton_affinity_kcal_per_mol": 212.6}

NNC1CSCN1:

{"ion_formed": "NNC1CSC[NH2+]1", "atom": "N", "proton_affinity_kcal_per_mol": 224.4}
{"ion_formed": "N[NH2+]C1CSCN1", "atom": "N", "proton_affinity_kcal_per_mol": 222.3}
{"ion_formed": "[NH3+]NC1CSCN1", "atom": "N", "proton_affinity_kcal_per_mol": 221.0}
{"ion_formed": "NNC1C[SH+]CN1", "atom": "S", "proton_affinity_kcal_per_mol": 205.0}

N#CC1=NNCC1:

{"ion_formed": "N#CC1=N[NH2+]CC1", "atom": "N", "proton_affinity_kcal_per_mol": 198.3}
{"ion_formed": "[NH+]#CC1=NNCC1", "atom": "N", "proton_affinity_kcal_per_mol": 197.1}
{"ion_formed": "N#CC1=[NH+]NCC1", "atom": "N", "proton_affinity_kcal_per_mol": 196.7}

CN=NCC#N:

{"ion_formed": "CN=NCC#[NH+]", "atom": "N", "proton_affinity_kcal_per_mol": 186.0}

N#CC(=CC=O)C1CC1:

{"ion_formed": "N#CC(=CC=[OH+])C1CC1", "atom": "O", "proton_affinity_kcal_per_mol": 197.2}
{"ion_formed": "[NH+]#CC(=CC=O)C1CC1", "atom": "N", "proton_affinity_kcal_per_mol": 192.3}